Geometry, calculated (gas phase, Å, at the energy minimum)

**NS(=O)(=O)c1nc(C=O)n(C(F)(F)F)n1, C4H3F3N4O3S**

18
C4H3F3N4O3S
C 0.1734 1.1413 -0.3831
O -0.1465 -3.3341 0.7713
N -0.0077 -2.9871 -1.6543
F -0.9604 1.1696 3.0077
N -0.2382 0.9053 0.8933
C 0.2656 -0.9071 0.0212
C -0.7001 1.8330 1.9084
O 2.0202 -2.7319 -0.3159
H 0.4512 -2.5229 -2.4239
H -1.0155 -2.9869 -1.6934
H 0.6352 2.3559 -2.1061
O -0.0862 3.4900 -0.5861
N -0.1858 -0.4167 1.1576
C 0.2475 2.4453 -1.0826
F 0.2324 2.7340 2.1490
S 0.6094 -2.6341 -0.2010
F -1.7954 2.4434 1.4958
N 0.5010 0.0031 -0.9579

Rotational constants (GHz): 1.112, 0.331, 0.282

**OCCc1cccc2snc(B(O)O)c12, C9H10BNO3S**

25
C9H10BNO3S
C -0.4009 0.7838 -0.2493
H 0.9384 2.4340 -0.2091
C -0.0745 -1.2405 1.3833
N -0.8246 -2.1654 1.9562
O 1.8832 -0.4553 -1.5225
S -2.3989 -2.1079 1.4471
H 0.8732 -1.9485 3.5722
H -3.3909 1.5380 -1.7053
C -0.7988 -0.3644 0.4784
H -1.0650 2.3186 -1.5645
C -1.3554 1.4318 -1.0149
C 1.7755 0.9678 -1.4886
H 2.3822 -0.7199 -2.2964
H -4.1289 -0.4402 -0.4042
O 1.6939 -1.7366 3.1218
C -2.1522 -0.7620 0.4128
H 1.5517 1.0296 0.6390
H 1.2473 1.3183 -2.3777
O 2.5182 -1.1723 1.0390
C -3.1027 -0.1039 -0.3737
H 2.7673 1.4235 -1.4602
B 1.4497 -1.3631 1.8392
C -2.6859 0.9951 -1.0918
H 2.3014 -1.0059 0.1099
C 0.9967 1.3451 -0.2410

Rotational constants (GHz): 0.636, 0.579, 0.333

**CS[C@H]1CC[C@H](S(=O)(=O)c2nccnn2)CN1, C9H14N4O2S2**

31
C9H14N4O2S2
H -0.3305 6.0504 1.2849
O 0.8957 1.3274 -2.3156
H 2.2754 -1.2039 -0.1397
N 0.5918 -2.3378 0.3252
S -1.5655 -3.7463 1.0665
H -1.0088 -6.0288 0.8246
N -0.1878 4.0222 1.4957
C -0.9436 0.0758 -0.2758
H -1.1042 -0.0369 -1.3499
H -1.1039 -5.2450 -0.7628
H 1.1126 -1.3929 -1.4495
N 0.2161 2.8743 0.9409
C 0.5571 0.1198 -0.0109
H -1.4152 1.0071 0.0362
O 2.7686 1.3497 -0.6826
C -0.7508 -5.1364 0.2603
H 0.7465 6.0546 -1.0125
H -1.0053 -2.6087 -0.9540
S 1.3645 1.3843 -0.9652
N 0.9852 4.0088 -1.0170
H -2.6260 -1.1807 0.2255
H 0.7666 -2.2724 1.3225
H -1.4897 -0.9433 1.5510
C -1.5670 -1.1018 0.4714
H 0.3253 -4.9918 0.2725
C 0.0016 5.1392 0.8094
C 1.2140 -1.2240 -0.3752
C 0.5947 5.1387 -0.4573
C -0.8484 -2.3976 0.1088
C 0.7656 2.9320 -0.2597
H 0.7654 0.3638 1.0324

Rotational constants (GHz): 0.980, 0.185, 0.167

**CC(C)(C)CNC(=O)CB(O)O, C7H16BNO3**

28
C7H16BNO3
C 0.7482 0.7435 2.3801
C 0.2916 -1.2189 0.8869
O 0.9120 1.8577 -4.3115
H -0.4815 -1.8865 0.5101
H 0.2977 2.2867 -4.9115
H 1.1962 1.3337 1.5792
B 0.2933 0.8764 -3.5962
C -1.4041 0.6156 1.1186
H -1.2894 -0.0842 -3.1603
N 0.9406 -0.6383 -0.2721
H 1.8552 -0.2385 -0.1739
C -0.9586 -0.9689 2.9947
H 1.0272 -1.8161 1.4299
O -0.7378 -1.0987 -1.7107
C 1.1833 0.0192 -2.5982
H 1.6053 -0.7993 -3.1906
H 2.0258 0.5938 -2.2150
H -0.9819 1.1743 0.2831
C -0.3305 -0.1922 1.8413
H -1.4099 -0.2855 3.7142
C 0.3759 -0.6194 -1.4986
H -0.2118 -1.5664 3.5205
H -2.1834 -0.0360 0.7241
H 1.5399 0.1841 2.8826
H -1.7381 -1.6402 2.6321
H 0.3219 1.4414 3.1008
O -1.0250 0.6325 -3.7634
H -1.8622 1.3299 1.8037

Rotational constants (GHz): 1.914, 0.406, 0.399

**OB(O)O[C@H](c1ccccn1)c1nnn[nH]1, C7H8BN5O3**

24
C7H8BN5O3
H -1.9029 -2.6401 -0.5262
H -1.5784 -0.3776 0.3467
C 1.3695 3.2824 0.7081
H 1.9028 4.2054 0.8777
C -0.5391 -0.4342 0.0120
H -2.0685 -1.9129 -3.7678
H -1.6225 2.0060 -0.2049
N 1.4206 -3.0276 1.6544
C 2.0108 2.0660 0.8843
C -0.5907 2.0590 0.1116
N 0.2765 -3.6001 1.4868
H 2.0193 -1.0809 1.1801
N 1.4146 0.8847 0.6904
C 0.0556 -1.6211 0.7057
H -0.4990 4.2033 0.1668
H 3.0466 2.0289 1.1935
B -1.4054 -1.4428 -2.0276
O -2.1933 -2.3579 -1.4074
N -0.6002 -2.7468 0.8997
N 1.2977 -1.7877 1.1612
O -1.4840 -1.2644 -3.3739
C 0.0375 3.2772 0.3138
O -0.5021 -0.6062 -1.3941
C 0.1348 0.8875 0.3089

Rotational constants (GHz): 0.715, 0.434, 0.294